Reaction enthalpies from bond strengths (calculated, gas phase, 298.15 K, bond dissociation enthalpies in kJ/mol, from a machine-learned potential, ±3 kJ/mol)

CC(C)c1cccc(C=CCC(C)(C)C)c1 + OO -> CO + CC(O)c1cccc(C=CCC(C)(C)C)c1; broken C-C in CC(C)c1cccc(C=CCC(C)(C)C)c1 320.0, O-O in OO 209.5; formed C-O in CO 384.1, C-O in CC(O)c1cccc(C=CCC(C)(C)C)c1 349.7; ΔH 529.5 - 733.8 = -204.3 kJ/mol

CC(C)c1cccc(C=CCC(F)(F)F)c1 + CCl -> C + CC(CCl)c1cccc(C=CCC(F)(F)F)c1; broken H-C in CC(C)c1cccc(C=CCC(F)(F)F)c1 424.9, C-Cl in CCl 349.7; formed H-C in C 438.0, C-Cl in CC(CCl)c1cccc(C=CCC(F)(F)F)c1 355.8; ΔH 774.6 - 793.8 = -19.2 kJ/mol